## Isomers, computed (gas phase, 298.15 K, ±1.1 kJ/mol)

### C14H18N4O4S

| isomer | ΔH relative to the lowest isomer listed (kJ/mol) |
| --- | --- |
| C#CO/N=C(\COCC(C)=O)c1cc(NCOCSC)cnn1 | 0 |
| C#CO/N=C(/COCC(C)=O)c1cc(NCOCSC)cnn1 | 20 |

### C4H4BrF2NO

| isomer | ΔH relative to the lowest isomer listed (kJ/mol) |
| --- | --- |
| O=C1N[C@H](Br)[C@H]1C(F)F | 0 |
| O=C1N[C@H](Br)[C@@H]1C(F)F | 9 |